Calculated heats of reaction (gas phase, 298.15 K, from a machine-learned potential, ±0.7 kcal/mol):

reaction	heat of reaction (kcal/mol)
CC(=O)OCOC(=O)C(O)C1CC1 + hydrogen, [H][H] → CCCC(O)C(=O)OCOC(C)=O	-35.7
CC(=O)OCOC(=O)C(O)C1CC1 → CC(=O)OCOC(=O)C=C1CC1 + water, O	19.0